## Bond dissociation enthalpy by substituent (computed, isolated molecules, 298.15 K, machine-learned potential, ±0.6 kcal/mol)

| substituent | molecule | product | bond dissociation enthalpy (kcal/mol) |
| --- | --- | --- | --- |
| aminomethyl | NCCC(=O)c1cccc(C2CC2)c1 | NCCC(=O)c1c[c]cc(C2CC2)c1 + [H] | 111.7 |
| bromo | O=C(CBr)c1cccc(C2CC2)c1 | O=C(CBr)c1c[c]cc(C2CC2)c1 + [H] | 111.9 |
| acetyl | CC(=O)CC(=O)c1cccc(C2CC2)c1 | CC(=O)CC(=O)c1c[c]cc(C2CC2)c1 + [H] | 112.0 |
| methylsulfonyl | CS(=O)(=O)CC(=O)c1cccc(C2CC2)c1 | CS(=O)(=O)CC(=O)c1c[c]cc(C2CC2)c1 + [H] | 112.2 |
| methoxy | COCC(=O)c1cccc(C2CC2)c1 | COCC(=O)c1c[c]cc(C2CC2)c1 + [H] | 112.3 |
| cyclopropyl | O=C(CC1CC1)c1cccc(C2CC2)c1 | O=C(CC1CC1)c1c[c]cc(C2CC2)c1 + [H] | 112.3 |
| isopropyl | CC(C)CC(=O)c1cccc(C2CC2)c1 | CC(C)CC(=O)c1c[c]cc(C2CC2)c1 + [H] | 112.5 |
| dimethylamino | CN(C)CC(=O)c1cccc(C2CC2)c1 | CN(C)CC(=O)c1c[c]cc(C2CC2)c1 + [H] | 112.6 |
| carbamoyl | NC(=O)CC(=O)c1cccc(C2CC2)c1 | NC(=O)CC(=O)c1c[c]cc(C2CC2)c1 + [H] | 112.6 |
| formyl | O=CCC(=O)c1cccc(C2CC2)c1 | O=CCC(=O)c1c[c]cc(C2CC2)c1 + [H] | 112.6 |
| tert-butyl | CC(C)(C)CC(=O)c1cccc(C2CC2)c1 | CC(C)(C)CC(=O)c1c[c]cc(C2CC2)c1 + [H] | 112.6 |
| ethyl | CCCC(=O)c1cccc(C2CC2)c1 | CCCC(=O)c1c[c]cc(C2CC2)c1 + [H] | 112.7 |
| methyl | CCC(=O)c1cccc(C2CC2)c1 | CCC(=O)c1c[c]cc(C2CC2)c1 + [H] | 112.7 |
| H | CC(=O)c1cccc(C2CC2)c1 | CC(=O)c1c[c]cc(C2CC2)c1 + [H] | 112.7 |
| vinyl | C=CCC(=O)c1cccc(C2CC2)c1 | C=CCC(=O)c1c[c]cc(C2CC2)c1 + [H] | 112.7 |
| phenyl | O=C(Cc1ccccc1)c1cccc(C2CC2)c1 | O=C(Cc1ccccc1)c1c[c]cc(C2CC2)c1 + [H] | 112.7 |
| methylthio | CSCC(=O)c1cccc(C2CC2)c1 | CSCC(=O)c1c[c]cc(C2CC2)c1 + [H] | 112.8 |
| hydroxymethyl | O=C(CCO)c1cccc(C2CC2)c1 | O=C(CCO)c1c[c]cc(C2CC2)c1 + [H] | 112.8 |
| amino | NCC(=O)c1cccc(C2CC2)c1 | NCC(=O)c1c[c]cc(C2CC2)c1 + [H] | 112.8 |
| ethynyl | C#CCC(=O)c1cccc(C2CC2)c1 | C#CCC(=O)c1c[c]cc(C2CC2)c1 + [H] | 112.8 |
| cyano | N#CCC(=O)c1cccc(C2CC2)c1 | N#CCC(=O)c1c[c]cc(C2CC2)c1 + [H] | 112.8 |
| acetoxy | CC(=O)OCC(=O)c1cccc(C2CC2)c1 | CC(=O)OCC(=O)c1c[c]cc(C2CC2)c1 + [H] | 112.8 |
| methoxycarbonyl | COC(=O)CC(=O)c1cccc(C2CC2)c1 | COC(=O)CC(=O)c1c[c]cc(C2CC2)c1 + [H] | 112.9 |
| fluoro | O=C(CF)c1cccc(C2CC2)c1 | O=C(CF)c1c[c]cc(C2CC2)c1 + [H] | 112.9 |
| carboxy | O=C(O)CC(=O)c1cccc(C2CC2)c1 | O=C(O)CC(=O)c1c[c]cc(C2CC2)c1 + [H] | 112.9 |
| nitro | O=C(C[N+](=O)[O-])c1cccc(C2CC2)c1 | O=C(C[N+](=O)[O-])c1c[c]cc(C2CC2)c1 + [H] | 112.9 |
| mercapto | O=C(CS)c1cccc(C2CC2)c1 | O=C(CS)c1c[c]cc(C2CC2)c1 + [H] | 112.9 |
| chloro | O=C(CCl)c1cccc(C2CC2)c1 | O=C(CCl)c1c[c]cc(C2CC2)c1 + [H] | 112.9 |
| acetamido | CC(=O)NCC(=O)c1cccc(C2CC2)c1 | CC(=O)NCC(=O)c1c[c]cc(C2CC2)c1 + [H] | 113.0 |
| hydroxy | O=C(CO)c1cccc(C2CC2)c1 | O=C(CO)c1c[c]cc(C2CC2)c1 + [H] | 113.0 |
| trifluoromethyl | O=C(CC(F)(F)F)c1cccc(C2CC2)c1 | O=C(CC(F)(F)F)c1c[c]cc(C2CC2)c1 + [H] | 113.0 |